# Acidities, calculated (isolated molecules, 298.15 K, ±0.4 kcal/mol)

## OB(O)C1CCOC1F

ion formed: atom | deprotonation enthalpy (kcal/mol)
- [O-]B(O)C1CCOC1F: O | 350.9

## Sc1cnc(Br)nc1

- [S-]c1cnc(Br)nc1: S | 322.1

## CSNC(=O)O

- CSNC(=O)[O-]: O | 338.6
- CS[N-]C(=O)O: N | 347.9

## CC(=O)OC=CP

- [CH2-]C(=O)OC=CP: C | 357.8

## O=C1OCCC1F

- O=C1OCC[C-]1F: C | 367.7

## NC(N)C(=O)NCCO

- NC(N)C(=O)[N-]CCO: N | 346.1
- NC(N)C(=O)NCC[O-]: O | 362.4
- [NH-]C(N)C(=O)NCCO: N | 366.0
- N[C-](N)C(=O)NCCO: C | 368.5